Enthalpies of isomers, computed (isolated molecules, 298.15 K, ±0.3 kcal/mol)

C12H20FNO3S:

isomer: relative enthalpy (kcal/mol)
CC(=O)[C@@]1(CN2COC[C@@H](F)C2)CCCS[C@@H]1O: 0.0
CC(=O)[C@@]1(CN2COC[C@H](F)C2)CCCS[C@@H]1O: 3.7
CC(=O)[C@@]1(CN2COC[C@H](F)C2)CCCS[C@H]1O: 0.1
CC(=O)[C@@]1(CN2COC[C@@H](F)C2)CCCS[C@H]1O: 5.0

C7H8F3NO3:

CC(=O)C[C@@H]1C(=O)N[C@H]1OC(F)(F)F: 0.4
CC(=O)C[C@@H]1C(=O)N[C@@H]1OC(F)(F)F: 0.0

C3H2F3NO:

FC(F)(F)O[C@@H]1C=N1: 33.5
N#CCOC(F)(F)F: 0.0

C6H9BrF2:

FC(F)[C@@H]1CC[C@H](Br)C1: 0.0
FC(F)[C@@H]1CC[C@@H](Br)C1: 0.0